Bonds broken and formed (computed, isolated molecules, 298.15 K, bond dissociation enthalpies in kcal/mol, ±0.5 kcal/mol)

CCC(O)CN(C)C + chlorine (ClCl) → CCC(O)C(Cl)N(C)C + hydrogen chloride (Cl); broken C-H in CCC(O)CN(C)C 94.2, Cl-Cl in chlorine (ClCl) 57.8; formed C-Cl in CCC(O)C(Cl)N(C)C 83.2, H-Cl in hydrogen chloride (Cl) 103.0; ΔH 152.0 - 186.2 = -34.2 kcal/mol

FC=CCC1CC1 + water (O) → hydroxymethylcyclopropane (OCC1CC1) + C=CF; broken C-C in FC=CCC1CC1 101.6, O-H in water (O) 118.6; formed C-O in hydroxymethylcyclopropane (OCC1CC1) 91.9, C-H in C=CF 115.2; ΔH 220.2 - 207.1 = 13.1 kcal/mol

CCC1OC1C(=O)OC + hydrogen chloride (Cl) → COC(=O)Cl + ethyloxirane (CCC1CO1); broken C-C in CCC1OC1C(=O)OC 96.6, Cl-H in hydrogen chloride (Cl) 103.0; formed C-Cl in COC(=O)Cl 86.0, C-H in ethyloxirane (CCC1CO1) 103.6; ΔH 199.6 - 189.6 = 10.0 kcal/mol